Electron affinities of radicals, calculated (gas phase, 298.15 K, ±0.5 kcal/mol)

radical: anion; electron affinity (kcal/mol)
[CH2]C(=O)Oc1ccc(SC)nc1: [CH2-]C(=O)Oc1ccc(SC)nc1; 55.0
[CH2]C(=O)Oc1ccc(SC)cn1: [CH2-]C(=O)Oc1ccc(SC)cn1; 56.1